# Electron affinities of radicals, calculated (isolated molecules, 298.15 K, machine-learned potential, ±0.5 kcal/mol)

radical: anion; electron affinity (kcal/mol)
N[C](C(=O)O)C(=O)NCCl: N[C-](C(=O)O)C(=O)NCCl; 55.6
NC(C([O])=O)C(=O)NCCl: NC(C(=O)[O-])C(=O)NCCl; 102.6
NC(C(=O)O)C(=O)[N]CCl: NC(C(=O)O)C(=O)[N-]CCl; 95.2
[NH]C(=O)c1cc(C2CC2)ccn1: [NH-]C(=O)c1cc(C2CC2)ccn1; 67.1
C[C](C#N)OC(F)(F)F: C[C-](C#N)OC(F)(F)F; 45.0
COC(=O)c1cccc(C([NH])=O)c1: COC(=O)c1cccc(C([NH-])=O)c1; 74.5
[CH2]C(=O)ONC(N)=S: [CH2-]C(=O)ONC(N)=S; 63.2
CC(=O)O[N]C(N)=S: CC(=O)O[N-]C(N)=S; 72.0
CC(=O)ONC([NH])=S: CC(=O)ONC([NH-])=S; 77.2
[NH]C(=O)C(O)C(=O)OCO: [NH-]C(=O)C(O)C(=O)OCO; 87.0
NC(=O)[C](O)C(=O)OCO: NC(=O)[C-](O)C(=O)OCO; 53.1
NC(=O)C([O])C(=O)OCO: NC(=O)C([O-])C(=O)OCO; 72.7
[C]#CCCC(O)C1CO1: [C-]#CCCC(O)C1CO1; 72.5
C#CCCC([O])C1CO1: C#CCCC([O-])C1CO1; 58.1
CN(C)[CH]C(=O)CF: CN(C)[CH-]C(=O)CF; 31.1
CN(C)CC(=O)[CH]F: CN(C)CC(=O)[CH-]F; 43.9